Reaction energies, calculated (isolated molecules, 298.15 K, ±3 kJ/mol)

reaction	type	reaction enthalpy (kJ/mol)
COC(=O)c1ccc2cc(C(C)(C)C)oc2c1 + nitric acid, O[N+](=O)[O-] = COC(=O)c1ccc2cc(C(C)(C)C)oc2c1[N+](=O)[O-] + water, O	nitration of the aromatic ring with nitric acid	-86.3
CC(=O)NC=C(C)C(C)(C)C + chlorine, ClCl = CC(=CNC(=O)CCl)C(C)(C)C + hydrogen chloride, Cl	chlorination of a saturated carbon	-113.9
C=COC(=O)CC(C)C + methane, C = C=COC=O + CCC(C)C	exchange of groups with methane	45.8